**Bond dissociation enthalpies of CC(C)(C)CNS(=O)(=O)c1cccc(C2CC2)c1 (computed, isolated molecules, 298.15 K, ±0.7 kcal/mol)**

{"bond": "C-H", "radicals_formed": "CC(C)(C)CNS(=O)(=O)c1[c]ccc(C2CC2)c1 + [H]", "bond_dissociation_enthalpy_kcal_per_mol": 114.5}
{"bond": "C-H", "radicals_formed": "CC(C)(C)CNS(=O)(=O)c1[c]c(C2CC2)ccc1 + [H]", "bond_dissociation_enthalpy_kcal_per_mol": 113.5}
{"bond": "C-C", "radicals_formed": "CC(C)(C)CNS(=O)(=O)c1c[c]ccc1 + [CH]1CC1", "bond_dissociation_enthalpy_kcal_per_mol": 113.5}
{"bond": "C-H", "radicals_formed": "CC(C)(C)CNS(=O)(=O)c1c[c]cc(C2CC2)c1 + [H]", "bond_dissociation_enthalpy_kcal_per_mol": 112.9}
{"bond": "C-H", "radicals_formed": "CC(C)(C)CNS(=O)(=O)c1cc[c]c(C2CC2)c1 + [H]", "bond_dissociation_enthalpy_kcal_per_mol": 112.5}
{"bond": "C-H", "radicals_formed": "CC(C)(C)CNS(=O)(=O)c1cccc(C2[CH]C2)c1 + [H]", "bond_dissociation_enthalpy_kcal_per_mol": 108.5}
{"bond": "C-H", "radicals_formed": "[CH2]C(C)(C)CNS(=O)(=O)c1cccc(C2CC2)c1 + [H]", "bond_dissociation_enthalpy_kcal_per_mol": 102.0}
{"bond": "N-H", "radicals_formed": "CC(C)(C)C[N]S(=O)(=O)c1cccc(C2CC2)c1 + [H]", "bond_dissociation_enthalpy_kcal_per_mol": 101.5}
{"bond": "C-H", "radicals_formed": "CC(C)(C)CNS(=O)(=O)c1cccc([C]2CC2)c1 + [H]", "bond_dissociation_enthalpy_kcal_per_mol": 98.1}
{"bond": "C-H", "radicals_formed": "CC(C)(C)[CH]NS(=O)(=O)c1cccc(C2CC2)c1 + [H]", "bond_dissociation_enthalpy_kcal_per_mol": 95.5}
{"bond": "C-N", "radicals_formed": "[CH2]C(C)(C)C + [NH]S(=O)(=O)c1cccc(C2CC2)c1", "bond_dissociation_enthalpy_kcal_per_mol": 91.2}
{"bond": "C-C", "radicals_formed": "[CH3] + C[C](C)CNS(=O)(=O)c1cccc(C2CC2)c1", "bond_dissociation_enthalpy_kcal_per_mol": 88.2}
{"bond": "C-S", "radicals_formed": "CC(C)(C)CN[S](=O)=O + [c]1cccc(C2CC2)c1", "bond_dissociation_enthalpy_kcal_per_mol": 85.5}
{"bond": "C-C", "radicals_formed": "C[C](C)C + [CH2]NS(=O)(=O)c1cccc(C2CC2)c1", "bond_dissociation_enthalpy_kcal_per_mol": 83.6}
{"bond": "N-S", "radicals_formed": "CC(C)(C)C[NH] + O=[S](=O)c1cccc(C2CC2)c1", "bond_dissociation_enthalpy_kcal_per_mol": 74.4}